Molecules in contact (computed, gas phase, best geometry found, against the relaxed molecules far apart, machine-learned potential, ±0.4 kJ/mol)

| pair | energy gained on contact (kJ/mol) |
| --- | --- |
| C#CCC(=O)Cl with fluoromethane (CF) | 15.8 |
| FC1=NNCC1 with ammonia (N) | 25.1 |